Computed bond dissociation enthalpies (gas phase, 298.15 K, ±1.9 kJ/mol):

**CC(C)CC(O)=C=O**

bond,radicals formed,bond dissociation enthalpy (kJ/mol)
C-H,[CH2]C(C)CC(O)=C=O + hydrogen atom ([H]),427.8
C-H,C[C](C)CC(O)=C=O + hydrogen atom ([H]),408.3
C-C,methyl radical ([CH3]) + C[CH]CC(O)=C=O,373.6
C-O,CC(C)C[C]=C=O + hydroxyl radical ([OH]),363.6
C-C,[CH2]C(C)C + O=C=[C]O,352.2
C-H,CC(C)[CH]C(O)=C=O + hydrogen atom ([H]),336.6
O-H,CC(C)CC([O])=C=O + hydrogen atom ([H]),286.9
C-C,isopropyl radical (C[CH]C) + [CH2]C(O)=C=O,273.5

**CP(C)n1ccnn1**

bond,radicals formed,bond dissociation enthalpy (kJ/mol)
C-H,CP(C)n1[c]cnn1 + hydrogen atom ([H]),506.7
C-H,CP(C)n1c[c]nn1 + hydrogen atom ([H]),500.5
C-H,[CH2]P(C)n1ccnn1 + hydrogen atom ([H]),418.4
N-P,C[P]C + C1=CN=N[N]1,368.9
C-P,methyl radical ([CH3]) + C[P]n1ccnn1,311.1

**O=CCOC=CCF**

bond,radicals formed,bond dissociation enthalpy (kJ/mol)
C-H,O=CCOC=[C]CF + hydrogen atom ([H]),466.8
C-H,O=CCO[C]=CCF + hydrogen atom ([H]),464.6
C-C,[CH]=COCC=O + [CH2]F,433.0
C-O,[O]CC=O + [CH]=CCF,424.0
C-F,[CH2]C=COCC=O + fluorine atom ([F]),408.3
C-H,O=[C]COC=CCF + hydrogen atom ([H]),377.9
C-H,O=C[CH]OC=CCF + hydrogen atom ([H]),361.1
C-H,O=CCOC=C[CH]F + hydrogen atom ([H]),360.7
C-C,formyl radical ([CH]=O) + [CH2]OC=CCF,334.1
C-O,[CH2]C=O + [O]C=CCF,230.5